**Computed deprotonation enthalpies (gas phase, 298.15 K, ±0.6 kcal/mol)**

O=C(C=CCC(F)(F)F)C[N+](=O)[O-]:

ion formed	atom	deprotonation enthalpy (kcal/mol)
O=C(C=CCC(F)(F)F)[CH-][N+](=O)[O-]	C	324.9

O=C(C=CCC(F)(F)F)Cc1ccccc1:

ion formed	atom	deprotonation enthalpy (kcal/mol)
O=C(C=CCC(F)(F)F)[CH-]c1ccccc1	C	340.7

O=C(C=CCC1CC1)CC(F)(F)F:

ion formed	atom	deprotonation enthalpy (kcal/mol)
O=C(C=CCC1CC1)[CH-]C(F)(F)F	C	346.9

O=C(C=CCC1CC1)CCc1ccccc1:

ion formed	atom	deprotonation enthalpy (kcal/mol)
O=C(C=CCC1CC1)[CH-]Cc1ccccc1	C	355.8

O=C(C=CCC1CC1)C[N+](=O)[O-]:

ion formed	atom	deprotonation enthalpy (kcal/mol)
O=C(C=CCC1CC1)[CH-][N+](=O)[O-]	C	332.1

O=C(C=CCCO)CC1CC1:

ion formed	atom	deprotonation enthalpy (kcal/mol)
O=C(C=CCCO)[CH-]C1CC1	C	348.9
O=C(C=CCC[O-])CC1CC1	O	365.1